**Geometry and vibrations (computed, isolated molecules, Å, at the energy minimum)**

CC(=O)C/N=C/CC(C)(C)C, C9H17NO:

Frequencies (harmonic, cm-1): 27, 31, 42, 102, 113, 154, 213, 229, 268, 276, 291, 312, 318, 349, 384, 408, 444, 458, 516, 544, 602, 747, 796, 876, 888, 932, 951, 953, 962, 978, 1004, 1032, 1058, 1082, 1098, 1117, 1212, 1234, 1238, 1262, 1282, 1320, 1330, 1344, 1398, 1403, 1404, 1410, 1431, 1462, 1467, 1476, 1477, 1486, 1490, 1493, 1512, 1515, 1523, 1721, 1776, 3006, 3007, 3023, 3024, 3026, 3031, 3049, 3062, 3093, 3100, 3103, 3103, 3105, 3107, 3109, 3119, 3168
Zero-point energy: 648.7 kJ/mol
Entropy at 298.15 K (vibrations below 60 cm^-1 counted as 60): 478.6 J/(mol K)
Rotational constants (GHz): 2.187, 0.465, 0.450

28
CC(=O)C/N=C/CC(C)(C)C
C -0.35 1.76 2.69
H 2.83 -0.82 -2.58
H -1.62 0.17 -1.14
C 0.45 -0.38 1.70
C -0.58 0.74 1.58
H 0.28 -0.08 -3.76
H -0.45 1.29 3.67
H -0.98 -0.95 -2.86
H 2.20 -1.55 -1.12
H 2.90 -2.60 -2.39
H -1.08 2.57 2.63
C 0.96 -1.84 -2.83
C -0.43 1.46 0.23
C 0.06 -0.61 -2.83
N 0.35 0.29 -1.73
H 0.30 -1.15 0.94
H 1.46 0.02 1.58
C -1.99 0.15 1.73
O 0.58 -2.86 -3.35
C -0.61 0.58 -0.96
C 2.32 -1.71 -2.20
H 0.65 2.19 2.62
H -2.18 -0.62 0.99
H 0.56 1.91 0.17
H -1.17 2.27 0.19
H -2.75 0.93 1.62
H -2.11 -0.30 2.72
H 0.39 -0.86 2.68

CC(=O)C/N=C\CC(C)(C)C, C9H17NO:

Frequencies (harmonic, cm-1): 28, 41, 49, 96, 134, 151, 228, 242, 250, 290, 296, 321, 358, 388, 397, 418, 438, 502, 505, 588, 598, 741, 799, 864, 898, 926, 949, 952, 961, 967, 982, 1017, 1050, 1061, 1084, 1105, 1200, 1234, 1235, 1270, 1278, 1317, 1335, 1339, 1398, 1404, 1405, 1428, 1431, 1463, 1468, 1477, 1488, 1490, 1493, 1498, 1514, 1518, 1524, 1709, 1774, 3024, 3025, 3026, 3029, 3037, 3052, 3086, 3097, 3100, 3102, 3103, 3104, 3107, 3109, 3112, 3122, 3168
Zero-point energy: 650.6 kJ/mol
Entropy at 298.15 K (vibrations below 60 cm^-1 counted as 60): 473.2 J/(mol K)
Rotational constants (GHz): 1.825, 0.609, 0.557

28
CC(=O)C/N=C\CC(C)(C)C
H 2.36 0.15 -2.78
H 0.02 -1.22 0.57
H -2.15 -0.60 3.86
H 1.54 -0.36 0.85
C 0.22 -1.44 -2.16
H 0.14 -1.04 -3.17
C 0.25 0.91 -1.23
H 0.83 1.60 -0.63
C -0.92 0.65 2.66
H 1.55 -1.99 0.17
H -2.39 -0.77 2.10
O 0.04 0.55 3.40
C 2.37 -0.25 -1.77
C -2.21 -0.07 2.91
H -3.04 0.63 2.91
H 0.24 1.30 -2.25
H -1.24 2.54 1.79
H -1.90 0.49 -1.51
H 2.91 -1.20 -1.79
C -1.18 0.84 -0.77
H 0.21 1.71 1.22
H 2.93 0.44 -1.13
H -0.79 -1.65 -1.79
C 0.96 -0.46 -1.24
N -1.69 1.11 0.37
H 0.76 -2.39 -2.21
C -0.84 1.58 1.45
C 1.02 -1.04 0.17

CC(=O)C/N=C\CC(C)C, C8H15NO:

Frequencies (harmonic, cm-1): 30, 33, 52, 86, 100, 144, 228, 242, 262, 284, 356, 364, 404, 430, 494, 510, 592, 620, 777, 830, 868, 903, 931, 942, 963, 978, 990, 1041, 1055, 1094, 1148, 1180, 1204, 1223, 1262, 1265, 1301, 1330, 1370, 1384, 1397, 1409, 1417, 1426, 1472, 1477, 1479, 1495, 1502, 1512, 1513, 1517, 1706, 1769, 3014, 3024, 3028, 3030, 3047, 3050, 3075, 3099, 3101, 3105, 3110, 3112, 3114, 3120, 3167
Zero-point energy: 577.5 kJ/mol
Entropy at 298.15 K (vibrations below 60 cm^-1 counted as 60): 456.7 J/(mol K)
Rotational constants (GHz): 1.968, 0.816, 0.714

25
CC(=O)C/N=C\CC(C)C
H -1.69 0.17 -0.61
N 0.09 -1.77 1.23
C -1.06 0.80 -1.24
H 1.66 0.33 -3.33
H -1.96 -0.45 2.17
H 1.78 -1.16 -1.36
H -1.94 1.21 2.86
C -0.03 0.45 2.28
H 1.40 0.14 -0.23
H -1.71 1.26 -1.99
H 0.24 1.34 -3.59
C 0.21 -1.65 -0.03
C 0.96 -0.64 -0.85
H 1.34 1.70 -2.26
H -0.35 -2.39 -0.62
O 0.42 1.54 2.00
C 0.87 0.89 -2.83
H -0.65 1.59 -0.62
H 0.95 -1.28 3.05
C -1.42 0.25 2.81
C 0.81 -0.81 2.08
C 0.05 0.00 -1.90
H -0.39 -0.80 -2.50
H -1.37 -0.20 3.80
H 1.78 -0.51 1.69

CC(=O)C/N=C/CC(F)(F)F, C6H8F3NO:

Frequencies (harmonic, cm-1): 19, 33, 47, 100, 115, 155, 200, 297, 310, 317, 372, 453, 474, 533, 541, 553, 612, 661, 789, 848, 879, 900, 983, 1008, 1058, 1095, 1100, 1175, 1193, 1234, 1262, 1282, 1312, 1334, 1376, 1400, 1417, 1464, 1468, 1471, 1479, 1729, 1780, 3016, 3041, 3051, 3071, 3075, 3122, 3150, 3169
Zero-point energy: 368.0 kJ/mol
Entropy at 298.15 K (vibrations below 60 cm^-1 counted as 60): 450.1 J/(mol K)
Rotational constants (GHz): 2.443, 0.431, 0.420

19
CC(=O)C/N=C/CC(F)(F)F
C -1.30 1.29 -2.13
H 1.07 2.05 0.25
C 0.83 1.50 -0.67
H 1.67 -2.26 1.30
H 0.40 -2.36 0.06
H -2.04 1.91 -2.62
H -0.71 0.74 -2.87
C 0.72 -1.84 0.96
F -0.39 -3.42 2.30
F 0.06 -1.51 3.20
O -0.61 3.33 -1.10
C -0.41 2.15 -1.29
H 1.64 1.66 -1.38
H 1.13 0.27 1.52
C -0.29 -2.11 2.05
C 0.86 -0.37 0.68
N 0.67 0.08 -0.48
F -1.50 -1.67 1.72
H -1.78 0.55 -1.51

CC(=O)C/N=C\CC(F)(F)F, C6H8F3NO:

Frequencies (harmonic, cm-1): 21, 49, 69, 92, 130, 141, 224, 247, 360, 371, 385, 457, 467, 531, 543, 581, 631, 686, 785, 852, 878, 897, 964, 975, 1030, 1080, 1087, 1155, 1185, 1200, 1245, 1291, 1303, 1360, 1379, 1399, 1434, 1456, 1473, 1486, 1494, 1723, 1784, 2995, 3044, 3089, 3094, 3115, 3124, 3152, 3166
Zero-point energy: 368.9 kJ/mol
Entropy at 298.15 K (vibrations below 60 cm^-1 counted as 60): 446.3 J/(mol K)
Rotational constants (GHz): 2.293, 0.513, 0.490

19
CC(=O)C/N=C\CC(F)(F)F
C -0.67 -2.02 2.34
H 0.61 0.02 -2.62
H -1.70 -2.07 2.65
H -0.24 1.28 0.09
C 0.85 -1.01 0.53
F 1.45 2.74 -1.29
F 0.05 2.52 -2.91
H -0.24 -3.02 2.30
H -1.35 1.08 -1.25
F -0.54 3.53 -1.10
H -0.08 -1.45 3.06
H 1.08 -0.07 1.04
C 0.17 2.50 -1.58
C 0.48 0.03 -1.54
H 1.55 -1.75 0.92
O -1.53 -1.18 0.28
C -0.56 -1.39 0.97
N 1.00 -0.94 -0.90
C -0.30 1.20 -0.99

CC(=O)C/N=C/CC(N)=O, C6H10N2O2:

Frequencies (harmonic, cm-1): 44, 68, 80, 92, 108, 125, 265, 308, 324, 370, 431, 445, 474, 516, 570, 597, 651, 730, 804, 861, 886, 917, 982, 1002, 1068, 1100, 1119, 1121, 1206, 1226, 1248, 1298, 1361, 1376, 1400, 1406, 1466, 1472, 1476, 1486, 1653, 1723, 1764, 1777, 2966, 3010, 3045, 3076, 3089, 3116, 3139, 3168, 3534, 3700
Zero-point energy: 426.1 kJ/mol
Entropy at 298.15 K (vibrations below 60 cm^-1 counted as 60): 437.9 J/(mol K)
Rotational constants (GHz): 3.175, 0.656, 0.559

20
CC(=O)C/N=C/CC(N)=O
H 1.21 1.02 3.00
C -1.76 -0.66 -0.16
H 2.07 2.07 -0.56
N 1.21 0.90 2.00
H 3.31 0.81 -0.50
O 3.39 1.52 1.91
C 1.28 0.11 -0.65
H -3.72 -0.60 -0.96
H -2.96 -2.19 -1.06
N 0.16 0.51 -1.09
C -3.08 -1.31 -0.43
H 0.36 0.65 1.53
H -0.40 -1.50 -1.53
H 1.51 -0.96 -0.55
O -1.43 -0.29 0.95
H -3.56 -1.59 0.51
C -0.83 -0.51 -1.35
C 2.36 1.18 1.35
C 2.31 1.08 -0.17
H -1.42 -0.24 -2.23